Electron affinities of radicals, calculated (isolated molecules, 298.15 K, ±0.4 kcal/mol)

| radical | anion | electron affinity (kcal/mol) |
| --- | --- | --- |
| COC(=S)C[S] | COC(=S)C[S-] | 56.2 |
| COCC(=S)[CH]C#N | COCC(=S)[CH-]C#N | 72.3 |